Conformers, computed (gas phase, atoms numbered as in the SMILES, hydrogens last, ±0.1 kcal/mol)

**CC(=O)N[C@@H]1CCN(C(=O)O)C1**

conformer: shape | relative energy (kcal/mol)
- 1: C1-C2-N4-C5 -179°; C2-N4-C5-C6 -75°; C7-N8-C9-O10 -178°; N8-C9-O11-H22 179° | 0.00
- 2: C1-C2-N4-C5 -178°; C2-N4-C5-C6 -173°; C7-N8-C9-O10 1°; N8-C9-O11-H22 180° | 0.46

**CC(=O)N[C@@H]1CCN(C(C)(C)C)C1**

- 1: C1-C2-N4-C5 173°; C2-N4-C5-C6 -82°; C7-N8-C9-C10 -171° | 0.00
- 2: C1-C2-N4-C5 -172°; C2-N4-C5-C6 -161°; C7-N8-C9-C10 -56° | 0.51
- 3: C1-C2-N4-C5 -174°; C2-N4-C5-C6 -161°; C7-N8-C9-C10 -54° | 0.52
- 4: C1-C2-N4-C5 178°; C2-N4-C5-C6 -75°; C7-N8-C9-C10 178° | 1.84
- 5: C1-C2-N4-C5 178°; C2-N4-C5-C6 55°; C7-N8-C9-C10 -60° | 1.88

**CC(=O)N[C@@H]1CCN(C(F)(F)F)C1**

- 1: C1-C2-N4-C5 179°; C2-N4-C5-C6 -78°; C7-N8-C9-F10 -68° | 0.00
- 2: C1-C2-N4-C5 176°; C2-N4-C5-C6 -80°; C7-N8-C9-F10 65° | 0.25
- 3: C1-C2-N4-C5 -172°; C2-N4-C5-C6 -166°; C7-N8-C9-F10 62° | 1.01
- 4: C1-C2-N4-C5 -178°; C2-N4-C5-C6 54°; C7-N8-C9-F10 179° | 1.54
- 5: C1-C2-N4-C5 -178°; C2-N4-C5-C6 54°; C7-N8-C9-F10 62° | 1.85

**CC(=O)N[C@@H]1CCN(Cc2ccccc2)C1**

- 1: C1-C2-N4-C5 174°; C2-N4-C5-C6 -85°; C7-N8-C9-C10 -65°; N8-C9-C10-C11 119° | 0.00
- 2: C1-C2-N4-C5 173°; C2-N4-C5-C6 -87°; C7-N8-C9-C10 -65°; N8-C9-C10-C11 -59° | 0.01
- 3: C1-C2-N4-C5 179°; C2-N4-C5-C6 -78°; C7-N8-C9-C10 176°; N8-C9-C10-C11 -58° | 1.28
- 4: C1-C2-N4-C5 179°; C2-N4-C5-C6 -172°; C7-N8-C9-C10 66°; N8-C9-C10-C11 -130° | 1.31
- 5: C1-C2-N4-C5 178°; C2-N4-C5-C6 -77°; C7-N8-C9-C10 67°; N8-C9-C10-C11 51° | 1.32

**CC(=O)N[C@@H]1CCN(Cl)C1**

- 1: C1-C2-N4-C5 -172°; C2-N4-C5-C6 -164° | 0.00
- 2: C1-C2-N4-C5 -172°; C2-N4-C5-C6 -164° | 0.16
- 3: C1-C2-N4-C5 -179°; C2-N4-C5-C6 54° | 0.79
- 4: C1-C2-N4-C5 179°; C2-N4-C5-C6 -77° | 1.05
- 5: C1-C2-N4-C5 180°; C2-N4-C5-C6 -175° | 1.30

**CC(=O)N[C@@H]1CCN(N)C1**

- 1: C1-C2-N4-C5 174°; C2-N4-C5-C6 -80°; C7-N8-N9-H20 -80° | 0.00
- 2: C1-C2-N4-C5 -173°; C2-N4-C5-C6 -162°; C7-N8-N9-H20 79° | 0.42
- 3: C1-C2-N4-C5 178°; C2-N4-C5-C6 55°; C7-N8-N9-H20 -38° | 1.25
- 4: C1-C2-N4-C5 179°; C2-N4-C5-C6 -73°; C7-N8-N9-H20 82° | 1.42
- 5: C1-C2-N4-C5 -179°; C2-N4-C5-C6 55°; C7-N8-N9-H20 -79° | 1.58